# Calculated vibrations of O=CCSC(=O)C[SiH3], C4H8O2SSi (isolated molecules, harmonic)

Vibrational wavenumbers, cm⁻¹: 30, 41, 49, 83, 107, 164, 232, 286, 353, 471, 484, 520, 571, 582, 691, 726, 780, 830, 877, 932, 962, 968, 995, 1038, 1067, 1155, 1202, 1213, 1250, 1412, 1428, 1449, 1739, 1780, 2265, 2272, 2282, 2956, 3058, 3068, 3123, 3155
Zero-point energy: 69.5 kcal/mol
Entropy at 298.15 K (vibrations below 60 cm^-1 counted as 60): 432.9 J/(mol K)
Rotational constants (GHz): 2.554, 0.697, 0.654